Conformers of Nc1ccc([C@H]2C(=O)N[C@H]2C2CCC2)cc1 (calculated, gas phase, atoms numbered as in the SMILES, hydrogens last, ±0.4 kJ/mol)

conformer	shape	energy above the lowest (kJ/mol)
1	H17-N1-C2-C3 156°; C4-C5-C6-C7 -16°; N9-C10-C11-C12 -75°	0.00
2	H17-N1-C2-C3 -156°; C4-C5-C6-C7 4°; N9-C10-C11-C12 45°	0.94
3	H17-N1-C2-C3 155°; C4-C5-C6-C7 -17°; N9-C10-C11-C12 -174°	3.14
4	H17-N1-C2-C3 158°; C4-C5-C6-C7 168°; N9-C10-C11-C12 -76°	3.92
5	H17-N1-C2-C3 -27°; C4-C5-C6-C7 171°; N9-C10-C11-C12 57°	14.53